Conformers of CS[C@H]1C[C@H](OCc2cncc3nncnc23)CC[C@@H]2NCC[C@@H]21 (computed, gas phase, atoms numbered as in the SMILES, hydrogens last, machine-learned potential, ±0.4 kJ/mol)

| conformer | shape | energy above the lowest (kJ/mol) |
| --- | --- | --- |
| 1 | C1-S2-C3-C4 61°; C4-C5-O6-C7 97°; C5-O6-C7-C8 -73°; O6-C7-C8-C9 -78° | 0.00 |
| 2 | C1-S2-C3-C4 60°; C4-C5-O6-C7 151°; C5-O6-C7-C8 -75°; O6-C7-C8-C9 -28° | 6.66 |
| 3 | C1-S2-C3-C4 -64°; C4-C5-O6-C7 170°; C5-O6-C7-C8 -172°; O6-C7-C8-C9 2° | 7.07 |
| 4 | C1-S2-C3-C4 158°; C4-C5-O6-C7 152°; C5-O6-C7-C8 -81°; O6-C7-C8-C9 -17° | 10.39 |
| 5 | C1-S2-C3-C4 77°; C4-C5-O6-C7 154°; C5-O6-C7-C8 179°; O6-C7-C8-C9 2°; hydrogen bond N21-H···O6 2.26 Å | 11.04 |